Conformers, computed (isolated molecules, atoms numbered as in the SMILES, hydrogens last, ±0.004 eV)

C[C@@H](/N=N/[C@H]1Cc2ncccc2CS1)O[C@@H](N)c1cncc(Br)c1:

{"conformer": "1", "shape": "C1-C2-N3-N4 116°; N3-N4-C5-C6 117°; C1-C2-O15-C16 -49°; C2-O15-C16-N17 96°; O15-C16-N17-H38 -66°", "energy_above_the_lowest_ev": 0.000}
{"conformer": "2", "shape": "C1-C2-N3-N4 124°; N3-N4-C5-C6 125°; C1-C2-O15-C16 164°; C2-O15-C16-N17 132°; O15-C16-N17-H38 62°", "energy_above_the_lowest_ev": 0.097}
{"conformer": "3", "shape": "C1-C2-N3-N4 -95°; N3-N4-C5-C6 129°; C1-C2-O15-C16 172°; C2-O15-C16-N17 163°; O15-C16-N17-H38 -55°", "energy_above_the_lowest_ev": 0.114}
{"conformer": "4", "shape": "C1-C2-N3-N4 -54°; N3-N4-C5-C6 -83°; C1-C2-O15-C16 156°; C2-O15-C16-N17 -62°; O15-C16-N17-H38 179°", "energy_above_the_lowest_ev": 0.158}
{"conformer": "5", "shape": "C1-C2-N3-N4 124°; N3-N4-C5-C6 -111°; C1-C2-O15-C16 139°; C2-O15-C16-N17 -62°; O15-C16-N17-H38 -65°", "energy_above_the_lowest_ev": 0.221}

C[C@@H](/N=N/[C@H]1Cc2ncccc2CS1)O[C@H](N)c1cncc(Br)c1:

{"conformer": "1", "shape": "C1-C2-N3-N4 116°; N3-N4-C5-C6 124°; C1-C2-O15-C16 162°; C2-O15-C16-N17 -93°; O15-C16-N17-H38 -55°", "energy_above_the_lowest_ev": 0.000}
{"conformer": "2", "shape": "C1-C2-N3-N4 -113°; N3-N4-C5-C6 126°; C1-C2-O15-C16 161°; C2-O15-C16-N17 -158°; O15-C16-N17-H38 -68°", "energy_above_the_lowest_ev": 0.004}
{"conformer": "3", "shape": "C1-C2-N3-N4 -144°; N3-N4-C5-C6 113°; C1-C2-O15-C16 162°; C2-O15-C16-N17 -72°; O15-C16-N17-H38 -83°", "energy_above_the_lowest_ev": 0.047}
{"conformer": "4", "shape": "C1-C2-N3-N4 148°; N3-N4-C5-C6 125°; C1-C2-O15-C16 -41°; C2-O15-C16-N17 -52°; O15-C16-N17-H38 -66°; hydrogen bond N17-H···N8 2.19 Å", "energy_above_the_lowest_ev": 0.081}
{"conformer": "5", "shape": "C1-C2-N3-N4 151°; N3-N4-C5-C6 125°; C1-C2-O15-C16 -41°; C2-O15-C16-N17 -55°; O15-C16-N17-H38 -64°; hydrogen bond N17-H···N8 2.20 Å", "energy_above_the_lowest_ev": 0.119}

O=C([C@@H](F)O[C@]1(F)SCCC[C@@H]1Cc1ncns1)N1CCCCC1:

{"conformer": "1", "shape": "O1-C2-C3-F4 131°; C2-C3-O5-C6 131°; C3-O5-C6-F7 55°; C11-C12-C13-C14 -54°; C12-C13-C14-N15 75°; O5 on C6 axial; F7 on C6 equatorial; C13 on C12 equatorial", "energy_above_the_lowest_ev": 0.000}
{"conformer": "2", "shape": "O1-C2-C3-F4 -11°; C2-C3-O5-C6 175°; C3-O5-C6-F7 -34°; C11-C12-C13-C14 -79°; C12-C13-C14-N15 83°; O5 on C6 equatorial; F7 on C6 axial; C13 on C12 axial", "energy_above_the_lowest_ev": 0.202}
{"conformer": "3", "shape": "O1-C2-C3-F4 123°; C2-C3-O5-C6 138°; C3-O5-C6-F7 52°; C11-C12-C13-C14 -66°; C12-C13-C14-N15 84°", "energy_above_the_lowest_ev": 0.231}
{"conformer": "4", "shape": "O1-C2-C3-F4 122°; C2-C3-O5-C6 149°; C3-O5-C6-F7 -47°; C11-C12-C13-C14 -76°; C12-C13-C14-N15 82°; O5 on C6 equatorial; F7 on C6 axial; C13 on C12 axial", "energy_above_the_lowest_ev": 0.238}
{"conformer": "5", "shape": "O1-C2-C3-F4 -17°; C2-C3-O5-C6 162°; C3-O5-C6-F7 -53°; C11-C12-C13-C14 64°; C12-C13-C14-N15 -94°; O5 on C6 equatorial; F7 on C6 axial; C13 on C12 axial", "energy_above_the_lowest_ev": 0.322}

O=C([C@@H](F)O[C@]1(F)SCCC[C@H]1Cc1ncns1)N1CCCCC1:

{"conformer": "1", "shape": "O1-C2-C3-F4 134°; C2-C3-O5-C6 148°; C3-O5-C6-F7 65°; C11-C12-C13-C14 -159°; C12-C13-C14-N15 51°; O5 on C6 axial; F7 on C6 equatorial; C13 on C12 axial", "energy_above_the_lowest_ev": 0.000}
{"conformer": "2", "shape": "O1-C2-C3-F4 -117°; C2-C3-O5-C6 124°; C3-O5-C6-F7 57°; C11-C12-C13-C14 -156°; C12-C13-C14-N15 -148°; O5 on C6 axial; F7 on C6 equatorial; C13 on C12 axial", "energy_above_the_lowest_ev": 0.094}
{"conformer": "3", "shape": "O1-C2-C3-F4 125°; C2-C3-O5-C6 59°; C3-O5-C6-F7 -73°; C11-C12-C13-C14 -56°; C12-C13-C14-N15 -47°; O5 on C6 axial; F7 on C6 equatorial; C13 on C12 axial", "energy_above_the_lowest_ev": 0.198}
{"conformer": "4", "shape": "O1-C2-C3-F4 134°; C2-C3-O5-C6 147°; C3-O5-C6-F7 66°; C11-C12-C13-C14 69°; C12-C13-C14-N15 93°; O5 on C6 axial; F7 on C6 equatorial; C13 on C12 axial", "energy_above_the_lowest_ev": 0.223}
{"conformer": "5", "shape": "O1-C2-C3-F4 -10°; C2-C3-O5-C6 -45°; C3-O5-C6-F7 70°; C11-C12-C13-C14 -63°; C12-C13-C14-N15 89°; O5 on C6 axial; F7 on C6 equatorial; C13 on C12 axial", "energy_above_the_lowest_ev": 0.437}